Calculated positions (Å), a relaxed molecule. Atoms in the order of the SMILES, hydrogens last

O/N=C\C=C\Oc1ccccc1:

{"atoms": ["O", "N", "C", "C", "C", "O", "C", "C", "C", "C", "C", "C", "H", "H", "H", "H", "H", "H", "H", "H", "H"],
 "positions": [[-2.341, -2.266, -3.878], [-3.216, -1.439, -3.155], [-2.59, -0.786, -2.247], [-1.176, -0.849, -1.942], [-0.68, -0.1, -0.952], [0.65, -0.074, -0.687], [1.037, 0.354, 0.565], [2.257, 1.014, 0.644], [2.717, 1.441, 1.882], [1.965, 1.215, 3.031], [0.752, 0.546, 2.937], [0.281, 0.104, 1.703], [-2.934, -2.685, -4.505], [-3.227, -0.132, -1.665], [-0.534, -1.496, -2.52], [-1.295, 0.555, -0.344], [2.823, 1.182, -0.261], [3.666, 1.956, 1.947], [2.325, 1.551, 3.991], [0.169, 0.351, 3.825], [-0.647, -0.445, 1.633]]}

Bonds of each atom but hydrogen, with their lengths:
O1: N2 1.404, H13 0.959
N2: O1 1.404, C3 1.282
C3: N2 1.282, C4 1.448, H14 1.083
C4: C3 1.448, C5 1.337, H15 1.079
C5: C4 1.337, O6 1.356, H16 1.085
O6: C5 1.356, C7 1.379
C7: O6 1.379, C8 1.389, C12 1.389
C8: C7 1.389, C9 1.388, H17 1.081
C9: C8 1.388, C10 1.392, H18 1.082
C10: C9 1.392, C11 1.388, H19 1.079
C11: C10 1.388, C12 1.393, H20 1.080
C12: C7 1.389, C11 1.393, H21 1.081

Double bonds: N2=C3, C4=C5
Aromatic bonds: C7:C8, C7:C12, C8:C9, C9:C10, C10:C11, C11:C12

N2=C3 Z: O1 and C4 on the same side
C4=C5 E: C3 and O6 on opposite sides